**Bonds broken and formed (calculated, gas phase, 298.15 K, bond dissociation enthalpies in kJ/mol, machine-learned potential, ±2 kJ/mol)**

CSC1CCC(Cl)C(Br)N1 + Cl (hydrogen chloride) → CCl (chloromethane) + SC1CCC(Cl)C(Br)N1: ΔH 44.2 kJ/mol
  broken: C-S in CSC1CCC(Cl)C(Br)N1 313.7, Cl-H in Cl (hydrogen chloride) 431.1
  formed: C-Cl in CCl (chloromethane) 349.7, S-H in SC1CCC(Cl)C(Br)N1 350.9